Tautomeric equilibria (calculated, isolated molecules, 298.15 K, ±3 kJ/mol):

tautomer A: tautomer B; ΔH (A to B) (kJ/mol); ΔG (A to B) (kJ/mol)
- CC(C)(C)C1CCN(Cc2ccccc2)C(=O)C1: CC(C)(C)C1C=C(O)N(Cc2ccccc2)CC1; 102; 102